Reaction enthalpies from bond strengths, computed (gas phase, 298.15 K, bond dissociation enthalpies in kJ/mol, ±2 kJ/mol):

CCc1csc(C(C)(C)C)n1 + [H][H] → CC(C)C + CCc1cscn1; broken C-C in CCc1csc(C(C)(C)C)n1 424.2, H-H in [H][H] 435.4; formed C-H in CC(C)C 404.9, C-H in CCc1cscn1 465.3; ΔH 859.6 - 870.2 = -10.6 kJ/mol